Bond dissociation enthalpies (calculated, isolated molecules, 298.15 K, ±0.6 kcal/mol)

NCC(=O)Nc1ccccc1:

bond: radicals formed, bond dissociation enthalpy (kcal/mol)
C-C: [CH2]N + O=[C]Nc1ccccc1, 82.9
C-H: N[CH]C(=O)Nc1ccccc1 + [H], 83.0
C-N: [NH2] + [CH2]C(=O)Nc1ccccc1, 84.6
C-N: NC[C]=O + [NH]c1ccccc1, 85.2
N-H: NCC(=O)[N]c1ccccc1 + [H], 98.4
N-H: [NH]CC(=O)Nc1ccccc1 + [H], 99.9
C-N: [NH]C(=O)CN + [c]1ccccc1, 112.2
C-H: NCC(=O)Nc1c[c]ccc1 + [H], 112.5
C-H: NCC(=O)Nc1[c]cccc1 + [H], 113.1
C-H: NCC(=O)Nc1cc[c]cc1 + [H], 113.3

NCCC(=O)Nc1cccc(-c2ccccc2)c1:

C-C: [CH2]N + [CH2]C(=O)Nc1cccc(-c2ccccc2)c1, 81.7
C-N: NCC[C]=O + [NH]c1cccc(-c2ccccc2)c1, 86.0
C-N: [NH2] + [CH2]CC(=O)Nc1cccc(-c2ccccc2)c1, 88.5
C-C: [CH2]CN + O=[C]Nc1cccc(-c2ccccc2)c1, 91.0
C-H: N[CH]CC(=O)Nc1cccc(-c2ccccc2)c1 + [H], 92.6
C-H: NC[CH]C(=O)Nc1cccc(-c2ccccc2)c1 + [H], 95.7
N-H: NCCC(=O)[N]c1cccc(-c2ccccc2)c1 + [H], 98.5
N-H: [NH]CCC(=O)Nc1cccc(-c2ccccc2)c1 + [H], 100.6
C-N: [NH]C(=O)CCN + [c]1cccc(-c2ccccc2)c1, 112.2
C-H: NCCC(=O)Nc1cccc(-c2[c]cccc2)c1 + [H], 112.4
C-H: NCCC(=O)Nc1[c]c(-c2ccccc2)ccc1 + [H], 112.4
C-H: NCCC(=O)Nc1c[c]cc(-c2ccccc2)c1 + [H], 112.5
C-H: NCCC(=O)Nc1cccc(-c2c[c]ccc2)c1 + [H], 112.5
C-H: NCCC(=O)Nc1cccc(-c2cc[c]cc2)c1 + [H], 112.8
C-H: NCCC(=O)Nc1cc[c]c(-c2ccccc2)c1 + [H], 113.0
C-H: NCCC(=O)Nc1[c]ccc(-c2ccccc2)c1 + [H], 113.4
C-C: NCCC(=O)Nc1c[c]ccc1 + [c]1ccccc1, 117.9

NCCC(=O)Nc1cccc(Br)c1:

C-Br: NCCC(=O)Nc1c[c]ccc1 + [Br], 82.1
C-C: [CH2]N + [CH2]C(=O)Nc1cccc(Br)c1, 82.3
C-N: NCC[C]=O + [NH]c1cccc(Br)c1, 86.6
C-N: [NH2] + [CH2]CC(=O)Nc1cccc(Br)c1, 89.5
C-C: [CH2]CN + O=[C]Nc1cccc(Br)c1, 91.7
C-H: N[CH]CC(=O)Nc1cccc(Br)c1 + [H], 92.8
C-H: NC[CH]C(=O)Nc1cccc(Br)c1 + [H], 95.7
N-H: NCCC(=O)[N]c1cccc(Br)c1 + [H], 98.9
N-H: [NH]CCC(=O)Nc1cccc(Br)c1 + [H], 100.9
C-N: [NH]C(=O)CCN + Brc1c[c]ccc1, 112.4
C-H: NCCC(=O)Nc1c[c]cc(Br)c1 + [H], 112.5
C-H: NCCC(=O)Nc1[c]ccc(Br)c1 + [H], 113.8
C-H: NCCC(=O)Nc1[c]c(Br)ccc1 + [H], 114.5
C-H: NCCC(=O)Nc1cc[c]c(Br)c1 + [H], 114.6

NCCC(=O)Nc1cccc(C(=O)O)c1:

C-C: [CH2]N + [CH2]C(=O)Nc1cccc(C(=O)O)c1, 82.1
C-N: NCC[C]=O + [NH]c1cccc(C(=O)O)c1, 87.2
C-N: [NH2] + [CH2]CC(=O)Nc1cccc(C(=O)O)c1, 88.9
C-C: [CH2]CN + O=[C]Nc1cccc(C(=O)O)c1, 91.7
C-H: N[CH]CC(=O)Nc1cccc(C(=O)O)c1 + [H], 92.7
C-H: NC[CH]C(=O)Nc1cccc(C(=O)O)c1 + [H], 96.1
N-H: NCCC(=O)[N]c1cccc(C(=O)O)c1 + [H], 100.4
N-H: [NH]CCC(=O)Nc1cccc(C(=O)O)c1 + [H], 100.9
C-C: NCCC(=O)Nc1c[c]ccc1 + O=[C]O, 107.2
O-H: NCCC(=O)Nc1cccc(C([O])=O)c1 + [H], 109.2
C-O: NCCC(=O)Nc1cccc([C]=O)c1 + [OH], 109.5
C-H: NCCC(=O)Nc1c[c]cc(C(=O)O)c1 + [H], 112.8
C-N: [NH]C(=O)CCN + O=C(O)c1c[c]ccc1, 113.0
C-H: NCCC(=O)Nc1[c]ccc(C(=O)O)c1 + [H], 113.3
C-H: NCCC(=O)Nc1cc[c]c(C(=O)O)c1 + [H], 114.5
C-H: NCCC(=O)Nc1[c]c(C(=O)O)ccc1 + [H], 114.6

NCCC(=O)Nc1cccc(C(F)(F)F)c1:

C-C: [CH2]N + [CH2]C(=O)Nc1cccc(C(F)(F)F)c1, 82.5
C-N: NCC[C]=O + [NH]c1cccc(C(F)(F)F)c1, 87.3
C-N: [NH2] + [CH2]CC(=O)Nc1cccc(C(F)(F)F)c1, 89.2
C-C: [CH2]CN + O=[C]Nc1cccc(C(F)(F)F)c1, 92.1
C-H: N[CH]CC(=O)Nc1cccc(C(F)(F)F)c1 + [H], 92.8
C-H: NC[CH]C(=O)Nc1cccc(C(F)(F)F)c1 + [H], 95.7
N-H: NCCC(=O)[N]c1cccc(C(F)(F)F)c1 + [H], 100.7
N-H: [NH]CCC(=O)Nc1cccc(C(F)(F)F)c1 + [H], 100.9
C-C: NCCC(=O)Nc1c[c]ccc1 + F[C](F)F, 110.8
C-H: NCCC(=O)Nc1c[c]cc(C(F)(F)F)c1 + [H], 113.0
C-N: [NH]C(=O)CCN + FC(F)(F)c1c[c]ccc1, 113.1
C-H: NCCC(=O)Nc1[c]ccc(C(F)(F)F)c1 + [H], 113.5
C-H: NCCC(=O)Nc1[c]c(C(F)(F)F)ccc1 + [H], 114.6
C-H: NCCC(=O)Nc1cc[c]c(C(F)(F)F)c1 + [H], 114.7
C-F: NCCC(=O)Nc1cccc([C](F)F)c1 + [F], 119.9

NCCC(=O)Nc1cccc(CN)c1:

C-N: [CH2]c1cccc(NC(=O)CCN)c1 + [NH2], 73.4
C-H: N[CH]c1cccc(NC(=O)CCN)c1 + [H], 80.9
C-C: [CH2]N + [CH2]C(=O)Nc1cccc(CN)c1, 81.5
C-N: NCC[C]=O + [NH]c1cccc(CN)c1, 85.6
C-N: [NH2] + [CH2]CC(=O)Nc1cccc(CN)c1, 88.3
C-C: [CH2]CN + NCc1cccc(N[C]=O)c1, 90.5
C-H: N[CH]CC(=O)Nc1cccc(CN)c1 + [H], 92.6
C-C: NCCC(=O)Nc1c[c]ccc1 + [CH2]N, 95.2
C-H: NC[CH]C(=O)Nc1cccc(CN)c1 + [H], 95.7
N-H: NCCC(=O)[N]c1cccc(CN)c1 + [H], 97.9
N-H: [NH]Cc1cccc(NC(=O)CCN)c1 + [H], 99.8
N-H: [NH]CCC(=O)Nc1cccc(CN)c1 + [H], 100.9
C-N: [NH]C(=O)CCN + NCc1c[c]ccc1, 112.2
C-H: NCCC(=O)Nc1c[c]cc(CN)c1 + [H], 112.4
C-H: NCCC(=O)Nc1[c]c(CN)ccc1 + [H], 112.4
C-H: NCCC(=O)Nc1cc[c]c(CN)c1 + [H], 113.1
C-H: NCCC(=O)Nc1[c]ccc(CN)c1 + [H], 113.4